## Calculated conformers (isolated molecules, atoms numbered as in the SMILES, hydrogens last, ±0.4 kJ/mol)

### N#CN1C[C@H](C=O)CC[C@](Cl)([N+](=O)[O-])[C@@H]1OB(O)O

conformer: shape | energy above the lowest (kJ/mol)
1: C4-C5-C6-O7 -159°; C9-C10-N12-O13 30°; C10-C15-O16-B17 127°; C15-O16-B17-O18 -29°; O16-B17-O18-H29 -15°; hydrogen bond O18-H···O14 2.04 Å | 0.0
2: C4-C5-C6-O7 -6°; C9-C10-N12-O13 6°; C10-C15-O16-B17 126°; C15-O16-B17-O18 -28°; O16-B17-O18-H29 -19°; hydrogen bond O18-H···O14 2.11 Å | 4.8
3: C4-C5-C6-O7 -122°; C9-C10-N12-O13 -170°; C10-C15-O16-B17 147°; C15-O16-B17-O18 -1°; O16-B17-O18-H29 -179° | 8.2
4: C4-C5-C6-O7 95°; C9-C10-N12-O13 5°; C10-C15-O16-B17 139°; C15-O16-B17-O18 -179°; O16-B17-O18-H29 179° | 15.1

### N#CN1C[C@H](CC(=O)c2nnon2)C[C@H](O)[C@H]1/C=N\O

1: C4-C5-C6-C7 166°; C5-C6-C7-O8 -10°; C6-C7-C9-N10 175°; C14-C15-O16-H29 -148°; C15-C17-C18-N19 -86°; hydrogen bond O16-H···O20 1.96 Å | 0.0
2: C4-C5-C6-C7 167°; C5-C6-C7-O8 -9°; C6-C7-C9-N10 -3°; C14-C15-O16-H29 -147°; C15-C17-C18-N19 -86°; hydrogen bond O16-H···O20 1.96 Å | 3.2
3: C4-C5-C6-C7 -64°; C5-C6-C7-O8 8°; C6-C7-C9-N10 -179°; C14-C15-O16-H29 -140°; C15-C17-C18-N19 -87°; hydrogen bond O16-H···O20 1.94 Å | 4.6
4: C4-C5-C6-C7 168°; C5-C6-C7-O8 -5°; C6-C7-C9-N10 179°; C14-C15-O16-H29 64°; C15-C17-C18-N19 -154° | 6.8
5: C4-C5-C6-C7 167°; C5-C6-C7-O8 -6°; C6-C7-C9-N10 178°; C14-C15-O16-H29 63°; C15-C17-C18-N19 -143° | 8.1

### N#CN1C[C@H](CC(=O)c2nnon2)C[C@H](O)[C@@H]1/C=N/O

1: C4-C5-C6-C7 172°; C5-C6-C7-O8 -13°; C6-C7-C9-N10 179°; C14-C15-O16-H29 177°; C15-C17-C18-N19 -1°; hydrogen bond O16-H···N19 2.12 Å | 0.0
2: C4-C5-C6-C7 63°; C5-C6-C7-O8 -98°; C6-C7-C9-N10 -176°; C14-C15-O16-H29 -66°; C15-C17-C18-N19 9°; hydrogen bond O16-H···N19 2.09 Å | 6.4
3: C4-C5-C6-C7 176°; C5-C6-C7-O8 102°; C6-C7-C9-N10 174°; C14-C15-O16-H29 -65°; C15-C17-C18-N19 10°; hydrogen bond O16-H···N19 2.09 Å | 6.5
4: C4-C5-C6-C7 168°; C5-C6-C7-O8 -7°; C6-C7-C9-N10 -1°; C14-C15-O16-H29 63°; C15-C17-C18-N19 -125° | 11.6
5: C4-C5-C6-C7 64°; C5-C6-C7-O8 -100°; C6-C7-C9-N10 -175°; C14-C15-O16-H29 162°; C15-C17-C18-N19 -128° | 14.5

### N#CN1C[C@H](CC(=O)c2nnon2)C[C@H](O)[C@@H]1/C=N\O

1: C4-C5-C6-C7 69°; C5-C6-C7-O8 5°; C6-C7-C9-N10 2°; C14-C15-O16-H29 -154°; C15-C17-C18-N19 87°; hydrogen bond O16-H···O20 2.04 Å | 0.0
2: C4-C5-C6-C7 70°; C5-C6-C7-O8 5°; C6-C7-C9-N10 -176°; C14-C15-O16-H29 65°; C15-C17-C18-N19 178° | 8.5
3: C4-C5-C6-C7 70°; C5-C6-C7-O8 4°; C6-C7-C9-N10 1°; C14-C15-O16-H29 174°; C15-C17-C18-N19 142° | 9.8
4: C4-C5-C6-C7 65°; C5-C6-C7-O8 -101°; C6-C7-C9-N10 3°; C14-C15-O16-H29 173°; C15-C17-C18-N19 143° | 12.7
5: C4-C5-C6-C7 -65°; C5-C6-C7-O8 4°; C6-C7-C9-N10 -179°; C14-C15-O16-H29 60°; C15-C17-C18-N19 153° | 12.9

### N#CN1C[C@H](CCO)[C@H](C(=O)Oc2ccn[nH]2)[C@H]1/C=N/O

1: C4-C5-C6-C7 175°; C5-C6-C7-O8 -177°; C6-C7-O8-H29 -74°; C5-C9-C10-O11 96°; C9-C10-O12-C13 178°; hydrogen bond N17-H···N1 2.28 Å | 0.0
2: C4-C5-C6-C7 63°; C5-C6-C7-O8 56°; C6-C7-O8-H29 71°; C5-C9-C10-O11 -81°; C9-C10-O12-C13 -174°; hydrogen bond N17-H···O11 2.08 Å | 6.5
3: C4-C5-C6-C7 72°; C5-C6-C7-O8 -64°; C6-C7-O8-H29 -176°; C5-C9-C10-O11 -81°; C9-C10-O12-C13 -174°; hydrogen bond N17-H···O11 2.09 Å | 6.6
4: C4-C5-C6-C7 145°; C5-C6-C7-O8 58°; C6-C7-O8-H29 74°; C5-C9-C10-O11 -86°; C9-C10-O12-C13 -176°; hydrogen bond N17-H···O11 2.10 Å | 9.9
5: C4-C5-C6-C7 87°; C5-C6-C7-O8 -59°; C6-C7-O8-H29 -177°; C5-C9-C10-O11 66°; C9-C10-O12-C13 -179°; hydrogen bond N17-H···O11 2.08 Å | 10.4

### N#CN1C[C@H](CCO)[C@@H](C(=O)Oc2ccn[nH]2)[C@H]1/C=N/O

1: C4-C5-C6-C7 178°; C5-C6-C7-O8 -59°; C6-C7-O8-H29 81°; C5-C9-C10-O11 20°; C9-C10-O12-C13 -174°; hydrogen bond O8-H···O11 2.06 Å; hydrogen bond N17-H···O11 2.11 Å | 0.0
2: C4-C5-C6-C7 75°; C5-C6-C7-O8 -59°; C6-C7-O8-H29 -78°; C5-C9-C10-O11 -17°; C9-C10-O12-C13 -177°; hydrogen bond N17-H···O11 2.08 Å | 5.8
3: C4-C5-C6-C7 61°; C5-C6-C7-O8 55°; C6-C7-O8-H29 64°; C5-C9-C10-O11 -11°; C9-C10-O12-C13 -174°; hydrogen bond N17-H···O11 2.08 Å | 6.7
4: C4-C5-C6-C7 69°; C5-C6-C7-O8 -65°; C6-C7-O8-H29 -176°; C5-C9-C10-O11 -145°; C9-C10-O12-C13 177°; hydrogen bond N17-H···O11 2.09 Å | 7.9
5: C4-C5-C6-C7 64°; C5-C6-C7-O8 -180°; C6-C7-O8-H29 -66°; C5-C9-C10-O11 18°; C9-C10-O12-C13 -174°; hydrogen bond N17-H···O11 2.10 Å | 9.9